Reaction enthalpies from bond strengths, computed (gas phase, 298.15 K, bond dissociation enthalpies in kJ/mol, machine-learned potential, ±2 kJ/mol)

C=CC[Si](C)(C)c1nnsn1 + O → C=CO + C[Si](C)(C)c1nnsn1
Broken: C-C in C=CC[Si](C)(C)c1nnsn1 417.8, O-H in O 496.4
Formed: C-O in C=CO 458.8, C-H in C[Si](C)(C)c1nnsn1 425.2
ΔH = 914.2 - 884.0 = 30.2 kJ/mol

C=CCc1nnon1 + CCl → C=CC + ClCc1nnon1
Broken: C-C in C=CCc1nnon1 381.7, C-Cl in CCl 349.7
Formed: C-C in C=CC 423.0, C-Cl in ClCc1nnon1 297.7
ΔH = 731.4 - 720.7 = 10.7 kJ/mol